Reaction thermochemistry, calculated (gas phase, 298.15 K, machine-learned potential, ±4 kJ/mol)

reaction                                                                                   heat of reaction (kJ/mol)  ΔG (kJ/mol)
C=CCC1C(=O)NC(=O)C1c1ccco1 + O[N+](=O)[O-] = C=CCC1C(=O)NC(=O)C1c1cc([N+](=O)[O-])co1 + O  -111.3                     -104.4
C=CCC1C(=O)NC(=O)C1c1ccco1 + O = CC(O)CC1C(=O)NC(=O)C1c1ccco1                              -55.7                      -5.8
C=CCC1C(=O)NC(=O)C1c1ccco1 + Br = CC(Br)CC1C(=O)NC(=O)C1c1ccco1                            -79.2                      -30.9
C=CCC1C(=O)NC(=O)C1c1ccco1 + Cl = CC(Cl)CC1C(=O)NC(=O)C1c1ccco1                            -71.4                      -24.1